# Bonds broken and formed, computed (isolated molecules, 298.15 K, bond dissociation enthalpies in kcal/mol, from a machine-learned potential, ±0.5 kcal/mol)

C=Cc1cc(C(C)C)ccn1 + hydrogen chloride (Cl) -> C=Cc1cc(C(C)C)c(Cl)cn1 + hydrogen ([H][H]); broken C-H in C=Cc1cc(C(C)C)ccn1 113.0, Cl-H in hydrogen chloride (Cl) 103.0; formed C-Cl in C=Cc1cc(C(C)C)c(Cl)cn1 96.3, H-H in hydrogen ([H][H]) 104.1; ΔH 216.0 - 200.4 = 15.6 kcal/mol

C=Cc1cc(C)ccn1 + ammonia (N) -> C=CN + Cc1ccncc1; broken C-C in C=Cc1cc(C)ccn1 112.4, N-H in ammonia (N) 107.2; formed C-N in C=CN 102.1, C-H in Cc1ccncc1 107.2; ΔH 219.6 - 209.3 = 10.3 kcal/mol

C=Cc1cc(C2CC2)ccn1 + chlorine (ClCl) -> Clc1cc(C2CC2)ccn1 + vinyl chloride (C=CCl); broken C-C in C=Cc1cc(C2CC2)ccn1 112.4, Cl-Cl in chlorine (ClCl) 57.8; formed C-Cl in Clc1cc(C2CC2)ccn1 93.1, C-Cl in vinyl chloride (C=CCl) 94.6; ΔH 170.2 - 187.7 = -17.5 kcal/mol